Calculated electron affinities of radicals (gas phase, 298.15 K, machine-learned potential, ±0.5 kcal/mol)

radical: anion | electron affinity (kcal/mol)
C=CC([S])OCC=CC: C=CC([S-])OCC=CC | 56.0
C=CC([S])OCC=CCC: C=CC([S-])OCC=CCC | 57.0
C=CC([S])OCC=COC: C=CC([S-])OCC=COC | 55.7
C=CC=CCO[C](C=C)C=O: C=CC=CCO[C-](C=C)C=O | 43.3
C=CCC(C=C)OCC=CC[NH]: C=CCC(C=C)OCC=CC[NH-] | 27.4